## Conformers of C=CC[C@H]1CC[C@H](SC)C1 (calculated, isolated molecules, atoms numbered as in the SMILES, hydrogens last, machine-learned potential, ±0.004 eV)

| conformer | shape | energy above the lowest (eV) |
| --- | --- | --- |
| 1 | C1-C2-C3-C4 -118°; C2-C3-C4-C5 65°; C6-C7-S8-C9 61° | 0.000 |
| 2 | C1-C2-C3-C4 118°; C2-C3-C4-C5 178°; C6-C7-S8-C9 175° | 0.001 |
| 3 | C1-C2-C3-C4 118°; C2-C3-C4-C5 180°; C6-C7-S8-C9 62° | 0.002 |
| 4 | C1-C2-C3-C4 -118°; C2-C3-C4-C5 66°; C6-C7-S8-C9 71° | 0.003 |
| 5 | C1-C2-C3-C4 -118°; C2-C3-C4-C5 63°; C6-C7-S8-C9 176° | 0.006 |